Geometry and vibrations of C[C@H]1[C@H](S)[C@@H]2[C@@H]1[C@H](Cl)C[C@H]2O[C@H]1COC[C@@H]1C(=O)O, C13H19ClO4S (calculated, gas phase, Å, at the energy minimum)

Harmonic vibrations (cm^-1): 23, 42, 52, 65, 70, 78, 120, 135, 154, 163, 180, 211, 223, 238, 249, 259, 281, 337, 347, 355, 389, 428, 448, 493, 512, 528, 538, 588, 616, 636, 662, 684, 713, 760, 787, 846, 855, 880, 909, 936, 942, 961, 970, 990, 1004, 1014, 1041, 1051, 1066, 1087, 1104, 1116, 1123, 1126, 1149, 1152, 1154, 1162, 1171, 1196, 1200, 1215, 1224, 1230, 1244, 1270, 1271, 1291, 1294, 1295, 1305, 1308, 1312, 1332, 1352, 1355, 1372, 1388, 1408, 1413, 1416, 1439, 1452, 1486, 1501, 1503, 1512, 1526, 1795, 2690, 2997, 3009, 3010, 3014, 3028, 3034, 3045, 3057, 3075, 3080, 3089, 3106, 3111, 3116, 3138, 3140, 3162, 3766
Zero-point energy: 195.5 kcal/mol
Entropy at 298.15 K (vibrations below 60 cm^-1 counted as 60): 592.1 J/(mol K)
Rotational constants (GHz): 0.467, 0.210, 0.158

38
C[C@H]1[C@H](S)[C@@H]2[C@@H]1[C@H](Cl)C[C@H]2O[C@H]1COC[C@@H]1C(=O)O C13H19ClO4S
H -1.8542 -2.4676 3.0368
H -0.3527 -1.9538 0.9729
H -0.0648 1.5724 -4.2305
C -2.0002 1.8420 0.3877
H -2.9996 1.8156 -0.0396
C -0.3458 0.2400 0.9173
O 0.3695 -2.1611 -1.5932
O -0.2937 1.4738 -1.2739
C 0.1500 -1.1215 1.4669
H -2.2409 -0.5545 1.4698
O 2.5420 -2.2411 -2.1098
H -0.4943 -0.1078 -2.5640
H 0.9370 2.4933 -3.0776
H -1.6489 0.0085 -0.7870
C 0.6864 1.4939 -3.4505
C -1.4889 0.1119 1.9091
C 2.5866 0.4629 -2.8561
C -0.5781 -0.7548 2.8032
H 3.3305 -0.2602 -3.1700
C -2.0549 1.5074 1.9108
H -1.4456 2.1931 2.4940
H -0.3859 -2.5205 4.0160
O 1.8251 0.8509 -3.9886
H -1.7239 -1.4662 4.4836
H 2.3432 -3.1812 -2.0121
C 1.3978 -1.5862 -1.8525
C 0.2510 0.6320 -2.2654
H 0.0878 -0.1204 3.3940
S 1.8950 -1.5561 1.5061
C 1.5582 -0.0872 -1.8618
H 2.2937 -0.4868 2.2068
C -1.1695 -1.8656 3.6350
H 0.3422 1.0120 1.2852
C -1.0640 0.7965 -0.3024
H 3.0850 1.3376 -2.4259
H 1.8222 0.1707 -0.8345
Cl -3.7085 1.6429 2.5812
H -1.5887 2.8356 0.2189